Calculated effects of one substituent (gas phase, 298.15 K, machine-learned potential, ±2 kJ/mol)

**Bond dissociation enthalpy**

substituent	molecule	product	bond dissociation enthalpy (kJ/mol)
dimethylamino	CN(C)COC(=O)NCC=O	CN(C)COC(=O)N[CH]C=O + [H]	330.5
amino	NCOC(=O)NCC=O	NCOC(=O)N[CH]C=O + [H]	330.8
ethyl	CCCOC(=O)NCC=O	CCCOC(=O)N[CH]C=O + [H]	331.1
tert-butyl	CC(C)(C)COC(=O)NCC=O	CC(C)(C)COC(=O)N[CH]C=O + [H]	331.1
cyclopropyl	O=CCNC(=O)OCC1CC1	O=C[CH]NC(=O)OCC1CC1 + [H]	331.2
methoxycarbonyl	COC(=O)COC(=O)NCC=O	COC(=O)COC(=O)N[CH]C=O + [H]	331.2
isopropyl	CC(C)COC(=O)NCC=O	CC(C)COC(=O)N[CH]C=O + [H]	331.4
methyl	CCOC(=O)NCC=O	CCOC(=O)N[CH]C=O + [H]	331.4
acetoxy	CC(=O)OCOC(=O)NCC=O	CC(=O)OCOC(=O)N[CH]C=O + [H]	331.6
aminomethyl	NCCOC(=O)NCC=O	NCCOC(=O)N[CH]C=O + [H]	331.7
phenyl	O=CCNC(=O)OCc1ccccc1	O=C[CH]NC(=O)OCc1ccccc1 + [H]	331.9
H	COC(=O)NCC=O	COC(=O)N[CH]C=O + [H]	331.9
benzyl	O=CCNC(=O)OCCc1ccccc1	O=C[CH]NC(=O)OCCc1ccccc1 + [H]	332.0
fluoro	O=CCNC(=O)OCF	O=C[CH]NC(=O)OCF + [H]	332.1
vinyl	C=CCOC(=O)NCC=O	C=CCOC(=O)N[CH]C=O + [H]	332.2
methylthio	CSCOC(=O)NCC=O	CSCOC(=O)N[CH]C=O + [H]	333.1
methoxy	COCOC(=O)NCC=O	COCOC(=O)N[CH]C=O + [H]	333.2
ethynyl	C#CCOC(=O)NCC=O	C#CCOC(=O)N[CH]C=O + [H]	333.8
acetyl	CC(=O)COC(=O)NCC=O	CC(=O)COC(=O)N[CH]C=O + [H]	334.2
acetamido	CC(=O)NCOC(=O)NCC=O	CC(=O)NCOC(=O)N[CH]C=O + [H]	334.6
mercapto	O=CCNC(=O)OCS	O=C[CH]NC(=O)OCS + [H]	334.8
carboxy	O=CCNC(=O)OCC(=O)O	O=C[CH]NC(=O)OCC(=O)O + [H]	335.4
hydroxy	O=CCNC(=O)OCO	O=C[CH]NC(=O)OCO + [H]	335.6
chloro	O=CCNC(=O)OCCl	O=C[CH]NC(=O)OCCl + [H]	336.0
hydroxymethyl	O=CCNC(=O)OCCO	O=C[CH]NC(=O)OCCO + [H]	336.3
formyl	O=CCNC(=O)OCC=O	O=C[CH]NC(=O)OCC=O + [H]	336.5
trifluoromethyl	O=CCNC(=O)OCC(F)(F)F	O=C[CH]NC(=O)OCC(F)(F)F + [H]	337.6
cyano	N#CCOC(=O)NCC=O	N#CCOC(=O)N[CH]C=O + [H]	338.7
carbamoyl	NC(=O)COC(=O)NCC=O	NC(=O)COC(=O)N[CH]C=O + [H]	339.4
methylsulfonyl	CS(=O)(=O)COC(=O)NCC=O	CS(=O)(=O)COC(=O)N[CH]C=O + [H]	340.6
nitro	O=CCNC(=O)OC[N+](=O)[O-]	O=C[CH]NC(=O)OC[N+](=O)[O-] + [H]	340.8
bromo	O=CCNC(=O)OCBr	O=C[CH]NC(=O)OCBr + [H]	341.4

substituent	molecule	product	bond dissociation enthalpy (kJ/mol)
4-methoxyphenyl	C=C(C)Cc1cccc(-c2ccc(OC)cc2)c1	C=C(C)Cc1c[c]cc(-c2ccc(OC)cc2)c1 + [H]	470.3
H	C=C(C)Cc1ccccc1	C=C(C)Cc1c[c]ccc1 + [H]	470.4
2-hydroxyethyl	C=C(C)Cc1cccc(CCO)c1	C=C(C)Cc1c[c]cc(CCO)c1 + [H]	470.5
fluoromethyl	C=C(C)Cc1cccc(CF)c1	C=C(C)Cc1c[c]cc(CF)c1 + [H]	471.0
4-cyanophenyl	C=C(C)Cc1cccc(-c2ccc(C#N)cc2)c1	C=C(C)Cc1c[c]cc(-c2ccc(C#N)cc2)c1 + [H]	471.6
chloro	C=C(C)Cc1cccc(Cl)c1	C=C(C)Cc1c[c]cc(Cl)c1 + [H]	471.7

**Deprotonation enthalpy**

substituent	molecule	product	deprotonation enthalpy (kJ/mol)
carboxy	O=C(O)C(O)C(=O)OCF	O=C(O)[C-](O)C(=O)OCF	1372.5
formyl	O=CC(O)C(=O)OCF	O=C[C-](O)C(=O)OCF	1378.9
nitro	O=C(OCF)C(O)[N+](=O)[O-]	O=C(OCF)[C-](O)[N+](=O)[O-]	1385.0
cyano	N#CC(O)C(=O)OCF	N#C[C-](O)C(=O)OCF	1391.4
carbamoyl	NC(=O)C(O)C(=O)OCF	NC(=O)[C-](O)C(=O)OCF	1414.0
methoxycarbonyl	COC(=O)C(O)C(=O)OCF	COC(=O)[C-](O)C(=O)OCF	1427.5
methylsulfonyl	CS(=O)(=O)C(O)C(=O)OCF	CS(=O)(=O)[C-](O)C(=O)OCF	1428.6
ethynyl	C#CC(O)C(=O)OCF	C#C[C-](O)C(=O)OCF	1438.0
vinyl	C=CC(O)C(=O)OCF	C=C[C-](O)C(=O)OCF	1445.8
phenyl	O=C(OCF)C(O)c1ccccc1	O=C(OCF)[C-](O)c1ccccc1	1447.8
trifluoromethyl	O=C(OCF)C(O)C(F)(F)F	O=C(OCF)[C-](O)C(F)(F)F	1455.8
acetamido	CC(=O)NC(O)C(=O)OCF	CC(=O)N[C-](O)C(=O)OCF	1469.1
mercapto	O=C(OCF)C(O)S	O=C(OCF)[C-](O)S	1473.1
methylthio	CSC(O)C(=O)OCF	CS[C-](O)C(=O)OCF	1476.5
hydroxymethyl	O=C(OCF)C(O)CO	O=C(OCF)[C-](O)CO	1489.6
benzyl	O=C(OCF)C(O)Cc1ccccc1	O=C(OCF)[C-](O)Cc1ccccc1	1496.1
aminomethyl	NCC(O)C(=O)OCF	NC[C-](O)C(=O)OCF	1496.5
chloro	O=C(OCF)C(O)Cl	O=C(OCF)[C-](O)Cl	1504.7
bromo	O=C(OCF)C(O)Br	O=C(OCF)[C-](O)Br	1505.6
cyclopropyl	O=C(OCF)C(O)C1CC1	O=C(OCF)[C-](O)C1CC1	1506.3
H	O=C(CO)OCF	O=C([CH-]O)OCF	1510.9
ethyl	CCC(O)C(=O)OCF	CC[C-](O)C(=O)OCF	1511.3
isopropyl	CC(C)C(O)C(=O)OCF	CC(C)[C-](O)C(=O)OCF	1511.4
methyl	CC(O)C(=O)OCF	C[C-](O)C(=O)OCF	1512.0
tert-butyl	CC(C)(C)C(O)C(=O)OCF	CC(C)(C)[C-](O)C(=O)OCF	1513.4
acetoxy	CC(=O)OC(O)C(=O)OCF	CC(=O)O[C-](O)C(=O)OCF	1515.7
dimethylamino	CN(C)C(O)C(=O)OCF	CN(C)[C-](O)C(=O)OCF	1519.9
amino	NC(O)C(=O)OCF	N[C-](O)C(=O)OCF	1523.1
methoxy	COC(O)C(=O)OCF	CO[C-](O)C(=O)OCF	1530.8
hydroxy	O=C(OCF)C(O)O	O=C(OCF)[C-](O)O	1532.0
fluoro	O=C(OCF)C(O)F	O=C(OCF)[C-](O)F	1533.9